## Ladder of single atoms of C and F, C8F8, computed

Start (Å):
C (0.02, 1.21, 0.06); F (-0.00, 2.35, -0.09); C (-0.01, 3.76, 0.07); F (-0.06, 4.94, 0.02); C (-0.05, 6.17, -0.07); F (-0.02, 7.30, -0.13); C (2.64, -0.08, -0.01); F (2.63, 1.17, 0.02); C (2.68, 2.37, 0.05); F (2.51, 3.68, -0.04); C (2.64, 4.97, -0.05); F (2.60, 6.21, -0.05); C (2.75, 7.40, -0.00); F (1.28, 1.40, 0.01); C (1.38, 4.02, 0.06); F (1.30, 6.29, -0.00)

Relaxed: C5F5, CF2 and C2F
Energy released: 8255 kJ/mol, ±2%

Relaxed positions (Å):
C 0.90 1.18 -0.03
F 0.73 0.76 -1.25
C 0.35 4.50 0.05
F -0.81 3.93 0.09
C -0.05 7.96 0.05
F -0.04 9.13 -0.56
C 4.36 -0.24 0.35
F 4.17 -1.05 1.31
C 4.04 0.63 -0.51
F 2.77 3.81 -0.01
C 1.04 5.76 -0.04
F 2.27 7.73 -0.17
C 1.08 7.10 -0.10
F 1.03 0.11 0.68
C 1.65 4.46 0.02
F -1.24 7.37 -0.03

Heated to 2200 K, 1.5 ps at each temperature: C6F7 and C2F


## Snake of single atoms of C, C12

Start (Å):
C (-0.01, -0.04, 0.06); C (0.65, 1.08, -0.01); C (1.76, 1.66, 0.04); C (2.65, 0.93, -0.00); C (3.42, -0.22, -0.06); C (4.12, -1.30, 0.01); C (5.27, -1.66, -0.07); C (6.22, -0.79, -0.01); C (6.84, 0.31, -0.02); C (7.59, 1.38, -0.00); C (8.71, 1.65, 0.04); C (9.68, 0.50, -0.02)

Relaxed: C12
Energy released: 209 kcal/mol, ±2%